Computed bond dissociation enthalpy by substituent (isolated molecules, 298.15 K, machine-learned potential, ±2 kJ/mol):

substituent: molecule, product, bond dissociation enthalpy (kJ/mol)
acetoxy: COc1ccc(CC(=O)COC(C)=O)cc1, COc1ccc(C[C]=O)cc1 + [CH2]OC(C)=O, 345
bromo: COc1ccc(CC(=O)CBr)cc1, COc1ccc(C[C]=O)cc1 + [CH2]Br, 345
silyl: COc1ccc(CC(=O)C[SiH3])cc1, COc1ccc(C[C]=O)cc1 + [CH2][SiH3], 352
propargyl: C#CCCC(=O)Cc1ccc(OC)cc1, C#CC[CH2] + COc1ccc(C[C]=O)cc1, 358
H: COc1ccc(CC(C)=O)cc1, COc1ccc(C[C]=O)cc1 + [CH3], 355
2-hydroxyethyl: COc1ccc(CC(=O)CCCO)cc1, COc1ccc(C[C]=O)cc1 + [CH2]CCO, 362

carbamoyl: COP(=O)(OC)C(C)CCC(N)=O, [CH2]C(C)P(=O)(OC)OC + [CH2]C(N)=O, 377
dimethylamino: COP(=O)(OC)C(C)CCN(C)C, [CH2]C(C)P(=O)(OC)OC + [CH2]N(C)C, 342
H: CCC(C)P(=O)(OC)OC, [CH3] + [CH2]C(C)P(=O)(OC)OC, 370
methyl: CCCC(C)P(=O)(OC)OC, [CH2]C + [CH2]C(C)P(=O)(OC)OC, 366
fluoro: COP(=O)(OC)C(C)CCF, [CH2]C(C)P(=O)(OC)OC + [CH2]F, 382
bromo: COP(=O)(OC)C(C)CCBr, [CH2]C(C)P(=O)(OC)OC + [CH2]Br, 377
aminomethyl: COP(=O)(OC)C(C)CCCN, [CH2]C(C)P(=O)(OC)OC + [CH2]CN, 370
cyano: COP(=O)(OC)C(C)CCC#N, [CH2]C(C)P(=O)(OC)OC + [CH2]C#N, 347

ethyl: CCCN(C)C(=O)CC(F)(F)F, CC[CH]N(C)C(=O)CC(F)(F)F + [H], 394
ethynyl: C#CCN(C)C(=O)CC(F)(F)F, C#C[CH]N(C)C(=O)CC(F)(F)F + [H], 345
phenyl: CN(Cc1ccccc1)C(=O)CC(F)(F)F, CN([CH]c1ccccc1)C(=O)CC(F)(F)F + [H], 361
chloro: CN(CCl)C(=O)CC(F)(F)F, CN([CH]Cl)C(=O)CC(F)(F)F + [H], 406
fluoro: CN(CF)C(=O)CC(F)(F)F, CN([CH]F)C(=O)CC(F)(F)F + [H], 414
benzyl: CN(CCc1ccccc1)C(=O)CC(F)(F)F, CN([CH]Cc1ccccc1)C(=O)CC(F)(F)F + [H], 407
hydroxy: CN(CO)C(=O)CC(F)(F)F, CN([CH]O)C(=O)CC(F)(F)F + [H], 387
carbamoyl: CN(CC(N)=O)C(=O)CC(F)(F)F, CN([CH]C(N)=O)C(=O)CC(F)(F)F + [H], 384
methyl: CCN(C)C(=O)CC(F)(F)F, C[CH]N(C)C(=O)CC(F)(F)F + [H], 391
methoxycarbonyl: COC(=O)CN(C)C(=O)CC(F)(F)F, COC(=O)[CH]N(C)C(=O)CC(F)(F)F + [H], 373
methylthio: CSCN(C)C(=O)CC(F)(F)F, CS[CH]N(C)C(=O)CC(F)(F)F + [H], 386
mercapto: CN(CS)C(=O)CC(F)(F)F, CN([CH]S)C(=O)CC(F)(F)F + [H], 396
methylsulfonyl: CN(CS(C)(=O)=O)C(=O)CC(F)(F)F, CN([CH]S(C)(=O)=O)C(=O)CC(F)(F)F + [H], 410
bromo: CN(CBr)C(=O)CC(F)(F)F, CN([CH]Br)C(=O)CC(F)(F)F + [H], 409
cyclopropyl: CN(CC1CC1)C(=O)CC(F)(F)F, CN([CH]C1CC1)C(=O)CC(F)(F)F + [H], 388
H: CN(C)C(=O)CC(F)(F)F, [CH2]N(C)C(=O)CC(F)(F)F + [H], 389
amino: CN(CN)C(=O)CC(F)(F)F, CN([CH]N)C(=O)CC(F)(F)F + [H], 384
tert-butyl: CN(CC(C)(C)C)C(=O)CC(F)(F)F, CN([CH]C(C)(C)C)C(=O)CC(F)(F)F + [H], 414
acetyl: CC(=O)CN(C)C(=O)CC(F)(F)F, CC(=O)[CH]N(C)C(=O)CC(F)(F)F + [H], 364
hydroxymethyl: CN(CCO)C(=O)CC(F)(F)F, CN([CH]CO)C(=O)CC(F)(F)F + [H], 398
formyl: CN(CC=O)C(=O)CC(F)(F)F, CN([CH]C=O)C(=O)CC(F)(F)F + [H], 355
nitro: CN(C[N+](=O)[O-])C(=O)CC(F)(F)F, CN([CH][N+](=O)[O-])C(=O)CC(F)(F)F + [H], 398
vinyl: C=CCN(C)C(=O)CC(F)(F)F, C=C[CH]N(C)C(=O)CC(F)(F)F + [H], 352
trifluoromethyl: CN(CC(F)(F)F)C(=O)CC(F)(F)F, CN([CH]C(F)(F)F)C(=O)CC(F)(F)F + [H], 401
cyano: CN(CC#N)C(=O)CC(F)(F)F, CN([CH]C#N)C(=O)CC(F)(F)F + [H], 356
isopropyl: CC(C)CN(C)C(=O)CC(F)(F)F, CC(C)[CH]N(C)C(=O)CC(F)(F)F + [H], 395
acetamido: CC(=O)NCN(C)C(=O)CC(F)(F)F, CC(=O)N[CH]N(C)C(=O)CC(F)(F)F + [H], 391
aminomethyl: CN(CCN)C(=O)CC(F)(F)F, CN([CH]CN)C(=O)CC(F)(F)F + [H], 398
methoxy: COCN(C)C(=O)CC(F)(F)F, CO[CH]N(C)C(=O)CC(F)(F)F + [H], 398
carboxy: CN(CC(=O)O)C(=O)CC(F)(F)F, CN([CH]C(=O)O)C(=O)CC(F)(F)F + [H], 370
acetoxy: CC(=O)OCN(C)C(=O)CC(F)(F)F, CC(=O)O[CH]N(C)C(=O)CC(F)(F)F + [H], 406